Conformers of O=C(O)N1C=CC=CC1 (calculated, isolated molecules, atoms numbered as in the SMILES, hydrogens last, ±0.004 eV)

conformer  shape                                ΔE (eV)
1          O1-C2-O3-H10 0°; O1-C2-N4-C5 -180°   0.000
2          O1-C2-O3-H10 163°; O1-C2-N4-C5 165°  0.277